Conformers (computed, isolated molecules, atoms numbered as in the SMILES, hydrogens last, machine-learned potential, ±0.004 eV)

OOCOC(F)(F)F:

conformer  shape                                                                    ΔE (eV)
1          H9-O1-O2-C3 99°; O1-O2-C3-O4 -69°; O2-C3-O4-C5 -59°; C3-O4-C5-F6 -42°    0.000
2          H9-O1-O2-C3 -102°; O1-O2-C3-O4 89°; O2-C3-O4-C5 -82°; C3-O4-C5-F6 -43°   0.035
3          H9-O1-O2-C3 -97°; O1-O2-C3-O4 76°; O2-C3-O4-C5 -135°; C3-O4-C5-F6 -177°  0.043
4          H9-O1-O2-C3 142°; O1-O2-C3-O4 70°; O2-C3-O4-C5 77°; C3-O4-C5-F6 -67°     0.078
5          H9-O1-O2-C3 132°; O1-O2-C3-O4 75°; O2-C3-O4-C5 -127°; C3-O4-C5-F6 -60°   0.111

OOCOc1ccccc1:

conformer  shape                                                                      ΔE (eV)
1          H11-O1-O2-C3 -86°; O1-O2-C3-O4 70°; O2-C3-O4-C5 76°; C3-O4-C5-C6 166°      0.000
2          H11-O1-O2-C3 -122°; O1-O2-C3-O4 -69°; O2-C3-O4-C5 -74°; C3-O4-C5-C6 -168°  0.077
3          H11-O1-O2-C3 -85°; O1-O2-C3-O4 72°; O2-C3-O4-C5 -174°; C3-O4-C5-C6 -8°     0.080
4          H11-O1-O2-C3 -117°; O1-O2-C3-O4 -175°; O2-C3-O4-C5 81°; C3-O4-C5-C6 -16°   0.170
5          H11-O1-O2-C3 127°; O1-O2-C3-O4 73°; O2-C3-O4-C5 -178°; C3-O4-C5-C6 175°    0.172